Enthalpies of homolysis, computed (gas phase, 298.15 K, ±0.5 kcal/mol)

**NCCC=CC1CC1**

| bond | radicals formed | enthalpy of homolysis (kcal/mol) |
| --- | --- | --- |
| C-N | amino radical ([NH2]) + [CH2]CC=CC1CC1 | 87.0 |
| C-C | [CH2]N + [CH2]C=CC1CC1 | 66.6 |
| C-C | [CH2]CN + [CH]=CC1CC1 | 101.5 |
| C-C | [CH]=CCCN + [CH]1CC1 | 110.6 |
| N-H | [NH]CCC=CC1CC1 + hydrogen atom ([H]) | 100.8 |
| C-H | N[CH]CC=CC1CC1 + hydrogen atom ([H]) | 91.9 |
| C-H | NC[CH]C=CC1CC1 + hydrogen atom ([H]) | 85.6 |
| C-H | NCC[C]=CC1CC1 + hydrogen atom ([H]) | 108.2 |
| C-H | NCCC=[C]C1CC1 + hydrogen atom ([H]) | 107.4 |
| C-H | NCCC=C[C]1CC1 + hydrogen atom ([H]) | 95.3 |
| C-H | NCCC=CC1[CH]C1 + hydrogen atom ([H]) | 109.2 |

**CC(C)(C)CSCC=O**

| bond | radicals formed | enthalpy of homolysis (kcal/mol) |
| --- | --- | --- |
| C-C | methyl radical ([CH3]) + C[C](C)CSCC=O | 85.5 |
| C-C | tert-butyl radical (C[C](C)C) + [CH2]SCC=O | 80.7 |
| C-S | [CH2]C(C)(C)C + O=CC[S] | 75.9 |
| C-S | CC(C)(C)C[S] + [CH2]C=O | 66.4 |
| C-C | [CH2]SCC(C)(C)C + formyl radical ([CH]=O) | 76.5 |
| C-H | [CH2]C(C)(C)CSCC=O + hydrogen atom ([H]) | 102.4 |
| C-H | CC(C)(C)[CH]SCC=O + hydrogen atom ([H]) | 94.2 |
| C-H | CC(C)(C)CS[CH]C=O + hydrogen atom ([H]) | 83.3 |
| C-H | CC(C)(C)CSC[C]=O + hydrogen atom ([H]) | 90.5 |